Enthalpies of homolysis, calculated (isolated molecules, 298.15 K, machine-learned potential, ±0.5 kcal/mol):

CS(=O)(=O)CNCCO

bond: radicals formed, enthalpy of homolysis (kcal/mol)
C-S: C[S](=O)=O + [CH2]NCCO, 64.8
C-S: [CH3] + O=[S](=O)CNCCO, 65.2
C-C: [CH2]NCS(C)(=O)=O + [CH2]O, 80.5
C-N: CS(=O)(=O)C[NH] + [CH2]CO, 86.1
C-N: [CH2]S(C)(=O)=O + [NH]CCO, 86.1
C-H: CS(=O)(=O)[CH]NCCO + [H], 90.6
C-H: CS(=O)(=O)CN[CH]CO + [H], 91.7
C-H: CS(=O)(=O)CNC[CH]O + [H], 94.5
N-H: CS(=O)(=O)C[N]CCO + [H], 94.5
C-O: [CH2]CNCS(C)(=O)=O + [OH], 95.9
C-H: [CH2]S(=O)(=O)CNCCO + [H], 104.5
O-H: CS(=O)(=O)CNCC[O] + [H], 106.4

CS(=O)(=O)CNCS(C)(=O)=O

C-S: C[S](=O)=O + [CH2]NCS(C)(=O)=O, 63.9
C-S: [CH3] + CS(=O)(=O)CNC[S](=O)=O, 68.9
C-N: [CH2]S(C)(=O)=O + CS(=O)(=O)C[NH], 86.9
C-H: CS(=O)(=O)[CH]NCS(C)(=O)=O + [H], 90.6
N-H: CS(=O)(=O)C[N]CS(C)(=O)=O + [H], 98.5
C-H: [CH2]S(=O)(=O)CNCS(C)(=O)=O + [H], 104.9